# Bond dissociation enthalpies (calculated, isolated molecules, 298.15 K, some bonds left out, ±0.6 kcal/mol)

## CCC1CCCC([N+](=O)[O-])C1

bond	radicals formed	bond dissociation enthalpy (kcal/mol)
C-C	[CH3] + [CH2]C1CCCC([N+](=O)[O-])C1	89.5
C-C	[CH2]C + O=[N+]([O-])C1C[CH]CCC1	88.0
C-H	[CH2]CC1CCCC([N+](=O)[O-])C1 + [H]	101.0
C-H	C[CH]C1CCCC([N+](=O)[O-])C1 + [H]	98.8
C-H	CC[C]1CCCC([N+](=O)[O-])C1 + [H]	97.4
C-H	CCC1[CH]CCC([N+](=O)[O-])C1 + [H]	99.6
C-H	CCC1C[CH]CC([N+](=O)[O-])C1 + [H]	99.1
C-H	CCC1CC[CH]C([N+](=O)[O-])C1 + [H]	100.7
C-H	CCC1CCC[C]([N+](=O)[O-])C1 + [H]	94.2
C-H	CCC1[CH]C([N+](=O)[O-])CCC1 + [H]	100.5
C-N	CCC1C[CH]CCC1 + O=[N+][O-]	63.3

## CCC1CCCC(c2ccccc2)C1

bond	radicals formed	bond dissociation enthalpy (kcal/mol)
C-C	[CH3] + [CH2]C1CCCC(c2ccccc2)C1	89.5
C-C	[CH2]C + [CH]1CCCC(c2ccccc2)C1	87.8
C-C	CCC1C[CH]CCC1 + [c]1ccccc1	101.9
C-H	[CH2]CC1CCCC(c2ccccc2)C1 + [H]	100.9
C-H	C[CH]C1CCCC(c2ccccc2)C1 + [H]	98.6
C-H	CC[C]1CCCC(c2ccccc2)C1 + [H]	97.7
C-H	CCC1[CH]CCC(c2ccccc2)C1 + [H]	99.1
C-H	CCC1C[CH]CC(c2ccccc2)C1 + [H]	98.9
C-H	CCC1CC[CH]C(c2ccccc2)C1 + [H]	99.0
C-H	CCC1CCC[C](c2ccccc2)C1 + [H]	88.3
C-H	CCC1CCCC(c2[c]cccc2)C1 + [H]	111.9
C-H	CCC1CCCC(c2c[c]ccc2)C1 + [H]	112.3
C-H	CCC1CCCC(c2cc[c]cc2)C1 + [H]	112.8
C-H	CCC1[CH]C(c2ccccc2)CCC1 + [H]	98.9

## CN(C)C1CCCC(C(=O)OO)C1

bond	radicals formed	bond dissociation enthalpy (kcal/mol)
C-N	[CH3] + C[N]C1CCCC(C(=O)OO)C1	77.3
C-N	C[N]C + O=C(OO)C1C[CH]CCC1	77.9
C-O	CN(C)C1CCCC([C]=O)C1 + [O]O	83.0
O-O	CN(C)C1CCCC(C([O])=O)C1 + [OH]	46.2
C-H	[CH2]N(C)C1CCCC(C(=O)OO)C1 + [H]	91.8
C-H	CN(C)[C]1CCCC(C(=O)OO)C1 + [H]	92.4
C-H	CN(C)C1[CH]CCC(C(=O)OO)C1 + [H]	99.1
C-H	CN(C)C1C[CH]CC(C(=O)OO)C1 + [H]	99.4
C-H	CN(C)C1CC[CH]C(C(=O)OO)C1 + [H]	99.9
C-H	CN(C)C1CCC[C](C(=O)OO)C1 + [H]	90.8
O-H	CN(C)C1CCCC(C(=O)O[O])C1 + [H]	97.1
C-H	CN(C)C1[CH]C(C(=O)OO)CCC1 + [H]	99.6

## CN(C)C1CCCC(C(F)(F)F)C1

bond	radicals formed	bond dissociation enthalpy (kcal/mol)
C-N	[CH3] + C[N]C1CCCC(C(F)(F)F)C1	76.8
C-N	C[N]C + FC(F)(F)C1C[CH]CCC1	77.6
C-C	CN(C)C1C[CH]CCC1 + F[C](F)F	101.1
C-F	CN(C)C1CCCC([C](F)F)C1 + [F]	127.9
C-H	[CH2]N(C)C1CCCC(C(F)(F)F)C1 + [H]	91.4
C-H	CN(C)[C]1CCCC(C(F)(F)F)C1 + [H]	92.0
C-H	CN(C)C1[CH]CCC(C(F)(F)F)C1 + [H]	98.7
C-H	CN(C)C1C[CH]CC(C(F)(F)F)C1 + [H]	99.2
C-H	CN(C)C1CC[CH]C(C(F)(F)F)C1 + [H]	100.1
C-H	CN(C)C1CCC[C](C(F)(F)F)C1 + [H]	99.2
C-H	CN(C)C1[CH]C(C(F)(F)F)CCC1 + [H]	99.7

## CN(C)C1CCCC(C(N)=O)C1

bond	radicals formed	bond dissociation enthalpy (kcal/mol)
C-N	[CH3] + C[N]C1CCCC(C(N)=O)C1	77.1
C-N	C[N]C + NC(=O)C1C[CH]CCC1	77.6
C-C	CN(C)C1C[CH]CCC1 + N[C]=O	86.6
C-N	CN(C)C1CCCC([C]=O)C1 + [NH2]	98.1
C-H	[CH2]N(C)C1CCCC(C(N)=O)C1 + [H]	93.0
C-H	CN(C)[C]1CCCC(C(N)=O)C1 + [H]	92.3
C-H	CN(C)C1[CH]CCC(C(N)=O)C1 + [H]	99.0
C-H	CN(C)C1C[CH]CC(C(N)=O)C1 + [H]	98.9
C-H	CN(C)C1CC[CH]C(C(N)=O)C1 + [H]	98.9
C-H	CN(C)C1CCC[C](C(N)=O)C1 + [H]	92.1
N-H	CN(C)C1CCCC(C([NH])=O)C1 + [H]	111.5
C-H	CN(C)C1[CH]C(C(N)=O)CCC1 + [H]	99.2

## CN(C)C1CCCC(CN)C1

bond	radicals formed	bond dissociation enthalpy (kcal/mol)
C-N	[CH3] + C[N]C1CCCC(CN)C1	76.4
C-N	C[N]C + NCC1C[CH]CCC1	77.5
C-C	CN(C)C1C[CH]CCC1 + [CH2]N	81.5
C-N	[CH2]C1CCCC(N(C)C)C1 + [NH2]	85.8
C-H	[CH2]N(C)C1CCCC(CN)C1 + [H]	91.1
C-H	CN(C)[C]1CCCC(CN)C1 + [H]	92.2
C-H	CN(C)C1[CH]CCC(CN)C1 + [H]	99.0
C-H	CN(C)C1C[CH]CC(CN)C1 + [H]	98.8
C-H	CN(C)C1CC[CH]C(CN)C1 + [H]	99.1
C-H	CN(C)C1CCC[C](CN)C1 + [H]	97.5
C-H	CN(C)C1CCCC([CH]N)C1 + [H]	92.4
N-H	CN(C)C1CCCC(C[NH])C1 + [H]	99.1
C-H	CN(C)C1[CH]C(CN)CCC1 + [H]	98.9